A relaxed molecule, calculated positions (Å). Atoms in the order of the SMILES, hydrogens last

Cc1ccc(-c2ncccc2CC(=O)O)cc1:

Double bond: C13=O14
Aromatic bonds: C2:C3, C2:C17, C3:C4, C4:C5, C5:C16, C6:N7, C6:C11, N7:C8, C8:C9, C9:C10, C10:C11, C16:C17

| atom | x (Å) | y (Å) | z (Å) |
| --- | --- | --- | --- |
| C1 | 4.335 | -0.001 | 1.674 |
| C2 | 2.960 | -0.250 | 1.125 |
| C3 | 2.172 | -1.291 | 1.619 |
| C4 | 0.893 | -1.517 | 1.128 |
| C5 | 0.360 | -0.691 | 0.137 |
| C6 | -1.002 | -0.959 | -0.385 |
| N7 | -1.236 | -2.233 | -0.741 |
| C8 | -2.428 | -2.542 | -1.246 |
| C9 | -3.449 | -1.617 | -1.418 |
| C10 | -3.219 | -0.314 | -1.011 |
| C11 | -1.984 | 0.038 | -0.473 |
| C12 | -1.783 | 1.433 | 0.045 |
| C13 | -1.456 | 2.444 | -1.024 |
| O14 | -1.241 | 2.216 | -2.183 |
| O15 | -1.421 | 3.691 | -0.507 |
| C16 | 1.146 | 0.342 | -0.371 |
| C17 | 2.431 | 0.554 | 0.118 |
| H18 | 4.288 | 0.616 | 2.573 |
| H19 | 4.825 | -0.935 | 1.942 |
| H20 | 4.959 | 0.517 | 0.949 |
| H21 | 2.568 | -1.937 | 2.392 |
| H22 | 0.300 | -2.340 | 1.501 |
| H23 | -2.570 | -3.579 | -1.523 |
| H24 | -4.397 | -1.916 | -1.840 |
| H25 | -3.998 | 0.432 | -1.093 |
| H26 | -2.685 | 1.781 | 0.551 |
| H27 | -0.980 | 1.476 | 0.780 |
| H28 | -1.194 | 4.281 | -1.236 |
| H29 | 0.768 | 0.955 | -1.178 |
| H30 | 3.036 | 1.348 | -0.302 |